## Computed vibrations (isolated molecules, harmonic)

### C=Cc1cccc2cc(SC)[nH]c12, C11H11NS

Vibrational wavenumbers, cm⁻¹: 39, 77, 98, 133, 160, 168, 189, 253, 272, 337, 370, 428, 463, 486, 503, 559, 579, 622, 655, 697, 710, 722, 757, 794, 831, 876, 912, 925, 967, 975, 976, 992, 994, 1025, 1078, 1100, 1130, 1188, 1211, 1255, 1303, 1329, 1346, 1354, 1369, 1419, 1445, 1470, 1474, 1490, 1520, 1556, 1631, 1647, 1677, 3052, 3148, 3151, 3153, 3159, 3175, 3189, 3205, 3246, 3258, 3668
Zero-point energy: 120.0 kcal/mol
Entropy at 298.15 K (vibrations below 60 cm^-1 counted as 60): 455.2 J/(mol K)
Rotational constants (GHz): 1.214, 0.489, 0.367

### CC(=O)Nc1cc2cccc(C=O)c2[nH]1, C11H10N2O2

Vibrational wavenumbers, cm⁻¹: 31, 50, 68, 102, 125, 172, 186, 201, 296, 313, 320, 353, 431, 476, 492, 512, 553, 586, 599, 605, 649, 654, 711, 720, 748, 762, 803, 811, 893, 913, 962, 977, 1012, 1018, 1038, 1058, 1069, 1079, 1175, 1193, 1206, 1252, 1268, 1327, 1360, 1394, 1406, 1414, 1448, 1479, 1493, 1501, 1526, 1534, 1626, 1639, 1669, 1730, 1757, 2944, 3058, 3138, 3160, 3175, 3186, 3206, 3253, 3593, 3660
Zero-point energy: 121.7 kcal/mol
Entropy at 298.15 K (vibrations below 60 cm^-1 counted as 60): 476.5 J/(mol K)
Rotational constants (GHz): 1.189, 0.402, 0.301

### CC(=O)Nc1cc2cccc(CN)c2[nH]1, C11H13N3O

Vibrational wavenumbers, cm⁻¹: 38, 50, 68, 88, 103, 146, 175, 204, 253, 295, 317, 324, 357, 401, 477, 495, 514, 552, 568, 596, 601, 626, 648, 690, 714, 742, 756, 793, 807, 862, 882, 900, 959, 969, 978, 1012, 1035, 1044, 1058, 1081, 1092, 1173, 1177, 1187, 1215, 1261, 1269, 1303, 1336, 1363, 1390, 1406, 1421, 1451, 1479, 1486, 1502, 1512, 1528, 1541, 1628, 1642, 1656, 1670, 1748, 3002, 3049, 3058, 3139, 3156, 3170, 3182, 3200, 3246, 3500, 3589, 3591, 3659
Zero-point energy: 144.6 kcal/mol
Entropy at 298.15 K (vibrations below 60 cm^-1 counted as 60): 490.6 J/(mol K)
Rotational constants (GHz): 1.128, 0.399, 0.299

### CC(=O)Nc1cc2cccc(CO)c2[nH]1, C11H12N2O2

Vibrational wavenumbers, cm⁻¹: 34, 52, 68, 78, 101, 147, 177, 202, 257, 288, 316, 318, 352, 396, 478, 497, 512, 552, 569, 593, 596, 627, 642, 693, 695, 739, 755, 793, 810, 885, 898, 964, 969, 1003, 1014, 1040, 1048, 1058, 1073, 1088, 1175, 1183, 1218, 1234, 1253, 1266, 1282, 1333, 1362, 1389, 1407, 1443, 1456, 1479, 1488, 1502, 1519, 1530, 1543, 1632, 1645, 1673, 1745, 2999, 3052, 3059, 3141, 3154, 3172, 3185, 3202, 3248, 3619, 3661, 3854
Zero-point energy: 136.5 kcal/mol
Entropy at 298.15 K (vibrations below 60 cm^-1 counted as 60): 491.5 J/(mol K)
Rotational constants (GHz): 1.132, 0.400, 0.299

### CC(=O)Nc1cc2cccc(Cl)c2[nH]1, C10H9ClN2O

Vibrational wavenumbers, cm⁻¹: 35, 54, 70, 100, 152, 174, 205, 266, 317, 341, 349, 411, 496, 500, 524, 548, 566, 583, 613, 635, 659, 682, 738, 748, 784, 794, 879, 893, 949, 970, 975, 1014, 1042, 1059, 1070, 1163, 1177, 1219, 1222, 1264, 1330, 1343, 1384, 1408, 1448, 1477, 1482, 1501, 1530, 1536, 1610, 1640, 1678, 1746, 3060, 3140, 3158, 3188, 3202, 3215, 3252, 3607, 3661
Zero-point energy: 109.8 kcal/mol
Entropy at 298.15 K (vibrations below 60 cm^-1 counted as 60): 465.5 J/(mol K)
Rotational constants (GHz): 1.140, 0.386, 0.289